Calculated geometry (gas phase, Å, at the energy minimum)

42
C12H19N5O4S2
H -2.406 3.170 1.488
C 4.314 -3.581 -0.984
N 0.215 0.089 1.480
C -2.355 1.825 -1.445
N 0.194 3.905 0.348
S -2.925 1.082 2.017
O 1.717 -1.362 0.424
O -4.208 0.478 2.214
H -0.301 4.334 -0.423
C 2.127 -3.961 -0.543
H -2.775 -0.282 -1.378
H 5.266 -3.089 -1.067
N -0.447 2.674 0.655
O 3.874 -0.826 0.083
H 1.151 3.727 0.046
H -0.118 2.388 1.572
C 4.016 -4.867 -1.341
C -0.835 1.791 -1.613
C -2.903 0.588 -0.728
C -0.690 0.287 0.361
H -0.542 -0.494 -0.400
C -0.173 1.576 -0.263
H -2.462 -0.774 0.875
H -0.031 -0.655 2.118
H 1.093 -3.917 -0.256
H -0.478 2.711 -2.079
H -0.539 0.970 -2.269
H -3.972 0.695 -0.548
C 1.530 -0.030 0.951
O -1.965 1.051 3.077
C -2.199 0.252 0.598
N 2.685 -5.083 -1.068
H 2.197 -5.944 -1.228
H -4.007 2.984 2.058
H -2.644 2.718 -0.896
C 3.116 -3.002 -0.476
H 2.301 0.149 1.693
H 4.627 -5.643 -1.764
H -2.822 1.887 -2.429
S 1.638 1.212 -0.390
N -3.248 2.604 1.509
C 2.982 -1.638 0.022
SMILES: NN[C@]12CCC[C@H](S(N)(=O)=O)[C@@H]1N[C@@H](OC(=O)c1cc[nH]c1)S2

26
C11H12O3
H -0.837 -1.612 -1.568
C 0.807 1.939 -1.360
C 0.473 -0.090 1.289
C -0.869 -2.094 1.439
O 1.780 1.954 0.897
H 2.293 0.086 0.170
H 0.632 -1.770 -2.519
H -0.551 1.746 1.693
C 1.319 2.490 -0.258
H -2.730 0.655 2.103
C 1.820 0.540 1.041
O 0.656 0.576 -1.534
H -0.943 -1.620 -3.347
H 1.402 3.566 -0.241
H 2.465 0.380 1.905
C -1.986 -1.328 1.763
C -1.868 0.053 1.853
H 1.214 -2.073 0.930
C -0.641 0.671 1.623
C -0.351 -1.307 -2.495
C -0.221 0.183 -2.498
O -0.800 0.947 -3.219
H 0.476 2.560 -2.176
H -0.951 -3.170 1.368
H -2.939 -1.805 1.943
C 0.351 -1.475 1.198
SMILES: CC(=O)O/C=C\OCc1ccccc1